Tautomers, computed (isolated molecules, 298.15 K, machine-learned potential, ±0.5 kcal/mol)

tautomer A: tautomer B, ΔH (A to B) (kcal/mol), ΔG (A to B) (kcal/mol), B at equilibrium (%)
O=C(CCO)CC(=O)[N+](=O)[O-]: O=[N+]([O-])C(O)=CC(O)=CCO, 13.6, 14.1, <1
O=C(CCO)CC(=O)[N+](=O)[O-]: O=C(C=C(O)[N+](=O)[O-])CCO, 1.8, 2.8, <1
O=C(CCO)CC(=O)[N+](=O)[O-]: O=C(CC(O)=CCO)[N+](=O)[O-], 9.8, 9.3, <1
O=C(CCO)CC(=O)[N+](=O)[O-]: O=C(C=C(O)CCO)[N+](=O)[O-], -0.9, -0.6, 73